Computed geometry and vibrations (gas phase, Å, at the energy minimum)

**COc1c(C)ccc(OC(C)(C(F)F)C(F)F)c1NN, C12H16F4N2O2**

36
C12H16F4N2O2
F -2.858 -1.280 1.938
H -3.971 -1.346 0.290
H -1.182 0.594 1.840
N 0.360 1.073 -1.554
C 3.576 -1.842 0.822
H 3.603 -2.752 1.417
H 3.920 2.146 -0.367
C 0.601 -0.042 -0.735
F -4.135 0.384 -1.551
C 2.162 -1.506 0.447
H 3.121 1.440 1.057
H 1.169 0.192 -3.166
C -3.510 -0.619 0.954
H -2.472 1.797 1.743
H 1.271 -3.159 1.473
C -0.218 -1.938 0.537
C -0.456 -0.820 -0.245
C 3.032 1.629 -0.014
H 4.191 -1.985 -0.065
C -2.552 0.310 0.206
O 2.968 0.396 -0.732
C 1.902 -0.382 -0.337
H -1.117 1.859 0.600
H -1.051 -2.535 0.873
C 1.087 -2.282 0.869
F -2.601 1.935 -1.509
H 2.145 2.234 -0.205
F -4.486 0.119 1.550
H -4.078 1.827 -0.184
N 1.076 1.132 -2.791
H -0.622 1.155 -1.768
O -1.747 -0.501 -0.647
H 2.016 1.437 -2.577
C -3.402 1.171 -0.728
C -1.775 1.198 1.159
H 4.034 -1.039 1.400

Harmonic vibrations (cm^-1): 25, 52, 70, 78, 82, 87, 100, 114, 124, 152, 172, 177, 184, 187, 209, 234, 240, 275, 280, 295, 307, 346, 352, 379, 394, 399, 448, 492, 530, 555, 565, 576, 600, 609, 653, 683, 707, 758, 791, 795, 833, 849, 940, 951, 959, 982, 990, 1014, 1060, 1064, 1091, 1097, 1114, 1140, 1159, 1174, 1181, 1185, 1189, 1219, 1252, 1267, 1274, 1286, 1306, 1318, 1329, 1384, 1399, 1406, 1421, 1430, 1433, 1458, 1482, 1488, 1496, 1497, 1502, 1510, 1512, 1524, 1551, 1636, 1650, 1698, 3022, 3044, 3060, 3094, 3109, 3123, 3133, 3134, 3142, 3147, 3160, 3187, 3225, 3443, 3564, 3593
Zero-point energy: 741.4 kJ/mol
Entropy at 298.15 K (vibrations below 60 cm^-1 counted as 60): 620.2 J/(mol K)
Rotational constants (GHz): 0.567, 0.233, 0.187

**COc1c(C)coc1CNC1CCCCC1, C13H21NO2**

37
C13H21NO2
H 0.747 4.317 0.322
C 0.233 2.623 1.565
H 1.727 0.002 -0.050
H -1.129 -4.624 -1.711
C -0.825 3.190 -0.644
O -1.086 -2.950 -0.496
H -0.118 2.568 -1.195
C -0.996 1.799 1.935
H 3.467 -0.386 0.040
H -2.512 1.934 -1.162
H 1.400 -5.182 -2.770
C -0.110 -2.072 -0.074
H 0.690 3.032 2.467
H -0.733 1.001 2.630
H 2.358 -1.015 1.275
C -0.608 -0.967 0.787
H 2.334 -3.694 -2.961
H -1.126 4.004 -1.305
C -1.695 1.226 0.702
C 1.854 -4.350 -2.236
H -1.527 -1.325 1.270
C 2.463 -0.757 0.220
H -1.279 -0.002 -0.857
C -2.044 2.353 -0.267
H 0.105 -0.753 1.581
N -0.838 0.258 0.017
O 2.316 -1.911 -0.592
H -0.819 4.438 1.108
H 2.636 -4.742 -1.587
H -1.714 2.438 2.456
H -2.792 2.993 0.209
H 0.975 1.974 1.092
C -0.139 3.745 0.601
C -0.491 -3.857 -1.310
C 0.832 -3.608 -1.446
C 1.073 -2.442 -0.646
H -2.628 0.744 1.033

Harmonic vibrations (cm^-1): 21, 41, 44, 66, 96, 133, 135, 189, 200, 210, 244, 264, 283, 298, 333, 346, 369, 396, 428, 487, 489, 538, 589, 619, 654, 694, 720, 768, 780, 789, 810, 821, 863, 881, 891, 943, 949, 1009, 1010, 1043, 1050, 1060, 1069, 1070, 1079, 1102, 1114, 1136, 1147, 1181, 1189, 1194, 1198, 1228, 1266, 1278, 1294, 1297, 1307, 1320, 1344, 1359, 1369, 1386, 1389, 1393, 1400, 1411, 1425, 1451, 1478, 1486, 1488, 1490, 1491, 1495, 1501, 1505, 1510, 1512, 1515, 1531, 1619, 1694, 2933, 2975, 3013, 3020, 3021, 3029, 3035, 3039, 3044, 3063, 3072, 3074, 3082, 3089, 3092, 3101, 3109, 3130, 3153, 3273, 3501
Zero-point energy: 862.0 kJ/mol
Entropy at 298.15 K (vibrations below 60 cm^-1 counted as 60): 531.9 J/(mol K)
Rotational constants (GHz): 1.079, 0.265, 0.241